Conformers of COC(=O)[C@H]1N[C@H](NCN2CCCC[C@@H]2O)CC[C@@H]1NN (calculated, gas phase, atoms numbered as in the SMILES, hydrogens last, ±0.1 kcal/mol):

| conformer | shape | energy above the lowest (kcal/mol) |
| --- | --- | --- |
| 1 | C1-O2-C3-O4 0°; O2-C3-C5-N6 40°; N6-C7-N8-C9 74°; C7-N8-C9-N10 -150°; N8-C9-N10-C11 171°; C3 on C5 axial; N8 on C7 equatorial; N20 on C19 axial; C9 on N10 equatorial; O16 on C15 axial | 0.00 |
| 2 | C1-O2-C3-O4 1°; O2-C3-C5-N6 -162°; N6-C7-N8-C9 87°; C7-N8-C9-N10 -172°; N8-C9-N10-C11 57°; C3 on C5 axial; N8 on C7 equatorial; N20 on C19 axial; C9 on N10 equatorial; O16 on C15 axial; hydrogen bond N8-H···O16 2.27 Å | 0.22 |
| 3 | C1-O2-C3-O4 2°; O2-C3-C5-N6 45°; N6-C7-N8-C9 77°; C7-N8-C9-N10 51°; N8-C9-N10-C11 -173°; C3 on C5 axial; N8 on C7 equatorial; N20 on C19 axial; C9 on N10 equatorial; O16 on C15 axial | 2.59 |
| 4 | C1-O2-C3-O4 1°; O2-C3-C5-N6 99°; N6-C7-N8-C9 169°; C7-N8-C9-N10 171°; N8-C9-N10-C11 70°; hydrogen bond O16-H···N8 2.09 Å | 7.24 |
| 5 | C1-O2-C3-O4 0°; O2-C3-C5-N6 22°; N6-C7-N8-C9 73°; C7-N8-C9-N10 103°; N8-C9-N10-C11 164°; C3 on C5 axial; N8 on C7 equatorial; N20 on C19 axial; C9 on N10 axial; O16 on C15 axial | 8.07 |